**Reaction enthalpies from bond strengths (calculated, isolated molecules, 298.15 K, bond dissociation enthalpies in kcal/mol, ±0.5 kcal/mol)**

C#CC1NC1CN + chloromethane, CCl -> CC1NC1CN + chloroacetylene, C#CCl: ΔH 8.6 kcal/mol
  broken: C-C in C#CC1NC1CN 130.7, C-Cl in chloromethane, CCl 83.6
  formed: C-C in CC1NC1CN 96.1, C-Cl in chloroacetylene, C#CCl 109.6

C#CCC1NC1CC#N + ammonia, N -> N#CCN + C#CCC1CN1: ΔH 14.5 kcal/mol
  broken: C-C in C#CCC1NC1CC#N 90.0, N-H in ammonia, N 107.2
  formed: C-N in N#CCN 77.8, C-H in C#CCC1CN1 104.9